## Calculated bond dissociation enthalpies of CC(=O)OCNc1cccc(C(C)=O)c1 (gas phase, 298.15 K, ±0.03 eV)

| bond | radicals formed | bond dissociation enthalpy (eV) |
| --- | --- | --- |
| C-C | [CH3] + CC(=O)c1cccc(NCO[C]=O)c1 | 4.082 |
| C-O | C[C]=O + CC(=O)c1cccc(NC[O])c1 | 4.404 |
| C-O | CC([O])=O + [CH2]Nc1cccc(C(C)=O)c1 | 3.675 |
| C-N | [CH2]OC(C)=O + CC(=O)c1cccc([NH])c1 | 3.397 |
| C-N | CC(=O)OC[NH] + CC(=O)c1c[c]ccc1 | 4.523 |
| C-C | CC(=O)OCNc1c[c]ccc1 + C[C]=O | 4.232 |
| C-C | CC(=O)OCNc1cccc([C]=O)c1 + [CH3] | 3.663 |
| C-H | [CH2]C(=O)OCNc1cccc(C(C)=O)c1 + [H] | 4.265 |
| C-H | CC(=O)O[CH]Nc1cccc(C(C)=O)c1 + [H] | 4.211 |
| N-H | CC(=O)OC[N]c1cccc(C(C)=O)c1 + [H] | 4.045 |
| C-H | CC(=O)OCNc1[c]ccc(C(C)=O)c1 + [H] | 4.875 |
| C-H | CC(=O)OCNc1c[c]cc(C(C)=O)c1 + [H] | 4.883 |
| C-H | CC(=O)OCNc1cc[c]c(C(C)=O)c1 + [H] | 4.888 |
| C-H | [CH2]C(=O)c1cccc(NCOC(C)=O)c1 + [H] | 4.193 |
| C-H | CC(=O)OCNc1[c]c(C(C)=O)ccc1 + [H] | 4.841 |